## Tautomers, computed (isolated molecules, 298.15 K, ±1.9 kJ/mol)

tautomer A	tautomer B	ΔH (A to B) (kJ/mol)	ΔG (A to B) (kJ/mol)	B at equilibrium (%)
O=C(NC(O)O)c1ccccc1	OC(=NC(O)O)c1ccccc1	43	44	<1
CC(=O)Nc1cscc1Cl	CC(O)=Nc1cscc1Cl	50	52	<1
CC(=O)Nc1cscc1Cl	C=C(O)Nc1cscc1Cl	107	108	<1
CC(=O)COC=CC(F)(F)F	CC(O)=COC=CC(F)(F)F	32	33	<1
CC(=O)COC=CC(F)(F)F	C=C(O)COC=CC(F)(F)F	46	47	<1
Oc1ccc(O)nn1	O=c1ccc(O)n[nH]1	-16	-19	>99
Oc1ccc(O)nn1	O=c1ccc(=O)[nH][nH]1	14	11	1
CN(CN)C(=O)CC(F)F	CN(CN)C(O)=CC(F)F	86	89	<1
N#CC=CCC(=O)O	N#CC=CC=C(O)O	70	71	<1